## Reaction energies, computed (gas phase, 298.15 K, ±3 kJ/mol)

reaction: type | heat of reaction (kJ/mol) | ΔG (kJ/mol)
COC(=O)c1ccc(O)c([N+](=O)[O-])n1 + water, O → COC(=O)c1ccc(O)cn1 + nitric acid, O[N+](=O)[O-]: reverse of the nitration of the aromatic ring with nitric acid | 133.9 | 125.9
COC1C(=O)NC1(Cl)C=O + hydrogen chloride, Cl → COC1C(=O)NC1C=O + chlorine, ClCl: reverse of the chlorination of a saturated carbon | 126.6 | 124.9
ethane, CC + CS(=O)(=O)c1cccc(C(=O)OCOC=O)c1 → CC(=O)OCOC(=O)c1cccc(S(C)(=O)=O)c1 + methane, C: reverse of the exchange of groups with methane | -44.3 | -42.2